Geometry (computed, gas phase, Å, at the energy minimum)

NCc1ncc(C(N)=O)cn1, C6H8N4O:

19
NCc1ncc(C(N)=O)cn1 C6H8N4O
N -1.12 -3.01 -1.87
C 0.04 -2.14 -1.89
C 0.03 -1.01 -0.89
N -1.15 -0.47 -0.58
C -1.15 0.54 0.28
C 0.03 1.05 0.83
C -0.06 2.18 1.79
N 1.11 2.84 2.06
O -1.11 2.47 2.33
C 1.20 0.41 0.44
N 1.22 -0.61 -0.42
H -1.96 -2.45 -1.89
H -1.15 -3.52 -0.99
H 0.11 -1.69 -2.89
H 0.95 -2.72 -1.74
H -2.09 0.98 0.55
H 1.88 2.78 1.42
H 1.03 3.66 2.62
H 2.17 0.70 0.84

Rotational constants (GHz): 3.414, 0.585, 0.508

NCc1ncc(CO)cn1, C6H9N3O:

19
NCc1ncc(CO)cn1 C6H9N3O
N 3.29 1.40 0.39
C 1.95 1.92 0.54
C 0.83 0.92 0.34
N 1.04 -0.06 -0.55
C 0.04 -0.92 -0.74
C -1.17 -0.82 -0.07
C -2.28 -1.80 -0.29
O -2.59 -1.97 -1.67
C -1.28 0.24 0.81
N -0.30 1.12 1.03
H 3.35 0.88 -0.48
H 3.48 0.73 1.13
H 1.80 2.72 -0.18
H 1.83 2.36 1.53
H 0.21 -1.71 -1.47
H -3.16 -1.50 0.27
H -1.99 -2.79 0.06
H -2.86 -1.12 -2.02
H -2.20 0.40 1.37

Rotational constants (GHz): 3.945, 0.701, 0.621

NCc1ncc(Cc2ccccc2)cn1, C12H13N3:

28
NCc1ncc(Cc2ccccc2)cn1 C12H13N3
N -2.29 -4.26 1.44
C -2.42 -2.94 2.02
C -1.93 -1.79 1.15
N -0.89 -2.04 0.35
C -0.45 -1.02 -0.38
C -1.03 0.25 -0.34
C -0.53 1.39 -1.19
C 0.94 1.67 -0.99
C 1.40 2.15 0.24
C 2.75 2.39 0.44
C 3.66 2.15 -0.58
C 3.22 1.68 -1.80
C 1.86 1.43 -2.00
C -2.10 0.38 0.53
N -2.56 -0.62 1.28
H -2.90 -4.35 0.64
H -1.35 -4.38 1.09
H -3.45 -2.74 2.28
H -1.85 -2.90 2.95
H 0.41 -1.21 -1.02
H -1.11 2.28 -0.95
H -0.71 1.17 -2.24
H 0.69 2.33 1.04
H 3.09 2.76 1.40
H 4.72 2.34 -0.42
H 3.92 1.49 -2.60
H 1.51 1.06 -2.96
H -2.61 1.33 0.63

Rotational constants (GHz): 1.519, 0.274, 0.264

NCc1ncc(Cl)cn1, C5H6ClN3:

15
NCc1ncc(Cl)cn1 C5H6ClN3
N -0.34 -0.01 -2.74
C 0.74 -0.13 -1.78
C 0.34 -0.04 -0.32
N -0.87 -0.51 0.01
C -1.20 -0.45 1.30
C -0.34 0.07 2.25
Cl -0.78 0.15 3.91
C 0.90 0.53 1.81
N 1.24 0.47 0.52
H -1.09 -0.64 -2.48
H -0.74 0.92 -2.68
H 1.49 0.62 -1.97
H 1.22 -1.10 -1.92
H -2.18 -0.83 1.59
H 1.61 0.94 2.50

Rotational constants (GHz): 4.825, 0.705, 0.626

Nc1cnc(Br)nc1, C4H4BrN3:

12
Nc1cnc(Br)nc1 C4H4BrN3
N -0.64 1.61 1.16
C -0.21 0.54 0.38
C -1.10 -0.26 -0.33
N -0.70 -1.26 -1.12
C 0.61 -1.44 -1.20
Br 1.19 -2.85 -2.31
N 1.56 -0.74 -0.59
C 1.14 0.25 0.19
H 0.01 1.89 1.88
H -1.57 1.53 1.51
H -2.17 -0.10 -0.25
H 1.91 0.82 0.70

Rotational constants (GHz): 6.038, 0.679, 0.611

Nc1cnc(S)nc1, C4H5N3S:

13
Nc1cnc(S)nc1 C4H5N3S
N 0.74 2.22 -0.42
C 0.25 0.94 -0.17
C -1.09 0.69 0.10
N -1.55 -0.52 0.40
C -0.65 -1.50 0.43
S -1.30 -3.09 0.84
N 0.65 -1.39 0.19
C 1.09 -0.17 -0.11
H 1.59 2.25 -0.96
H 0.05 2.86 -0.80
H -1.82 1.49 0.08
H -0.12 -3.71 0.73
H 2.15 -0.07 -0.31

Rotational constants (GHz): 5.910, 1.052, 0.894